# Dissociation curves of O=C[O-] and c1ccsc1, O···H (calculated, gas phase, molecules kept rigid in the shapes that they have in contact, zero with the same shapes far apart, from a machine-learned potential, ±0.1 kcal/mol)

distance (Å): energy (kcal/mol)
1.64: -7.4
1.84: -11.8
2.04: -12.8
2.24: -12.2
2.44: -11.1
2.74: -9.2
3.04: -7.4
3.54: -5.2
4.04: -3.8
5.04: -2.1
6.04: -1.2
8.04: -0.6